Bond dissociation enthalpies (computed, gas phase, 298.15 K, some bonds left out, ±0.5 kcal/mol):

COCC(=O)OCS(C)(=O)=O

bond	radicals formed	bond dissociation enthalpy (kcal/mol)
C-O	[CH3] + CS(=O)(=O)COC(=O)C[O]	85.6
C-O	C[O] + [CH2]C(=O)OCS(C)(=O)=O	79.2
C-C	[CH2]OC + CS(=O)(=O)CO[C]=O	89.2
C-O	COC[C]=O + CS(=O)(=O)C[O]	98.7
C-O	COCC([O])=O + [CH2]S(C)(=O)=O	88.5
C-S	[CH2]OC(=O)COC + C[S](=O)=O	67.1
C-S	COCC(=O)OC[S](=O)=O + [CH3]	71.7
C-H	[CH2]OCC(=O)OCS(C)(=O)=O + [H]	97.4
C-H	CO[CH]C(=O)OCS(C)(=O)=O + [H]	86.9
C-H	COCC(=O)O[CH]S(C)(=O)=O + [H]	99.3
C-H	[CH2]S(=O)(=O)COC(=O)COC + [H]	104.5

COCC(=O)OC[N+](=O)[O-]

bond	radicals formed	bond dissociation enthalpy (kcal/mol)
C-O	[CH3] + [O]CC(=O)OC[N+](=O)[O-]	86.1
C-O	C[O] + [CH2]C(=O)OC[N+](=O)[O-]	79.3
C-C	[CH2]OC + O=[C]OC[N+](=O)[O-]	91.4
C-O	COC[C]=O + [O]C[N+](=O)[O-]	98.1
C-O	COCC([O])=O + [CH2][N+](=O)[O-]	88.6
C-H	[CH2]OCC(=O)OC[N+](=O)[O-] + [H]	97.7
C-H	CO[CH]C(=O)OC[N+](=O)[O-] + [H]	87.3
C-H	COCC(=O)O[CH][N+](=O)[O-] + [H]	99.6
C-N	[CH2]OC(=O)COC + O=[N+][O-]	59.0

COCC(=O)OCc1ccc(C#N)cc1

bond	radicals formed	bond dissociation enthalpy (kcal/mol)
C-O	[CH3] + N#Cc1ccc(COC(=O)C[O])cc1	85.5
C-O	C[O] + [CH2]C(=O)OCc1ccc(C#N)cc1	79.3
C-C	[CH2]OC + N#Cc1ccc(CO[C]=O)cc1	88.1
C-O	COC[C]=O + N#Cc1ccc(C[O])cc1	98.9
C-O	COCC([O])=O + [CH2]c1ccc(C#N)cc1	76.4
C-C	[CH2]OC(=O)COC + N#Cc1cc[c]cc1	102.3
C-C	COCC(=O)OCc1cc[c]cc1 + [C]#N	133.5
C-H	[CH2]OCC(=O)OCc1ccc(C#N)cc1 + [H]	97.5
C-H	CO[CH]C(=O)OCc1ccc(C#N)cc1 + [H]	87.4
C-H	COCC(=O)O[CH]c1ccc(C#N)cc1 + [H]	86.5
C-H	COCC(=O)OCc1[c]cc(C#N)cc1 + [H]	113.6
C-H	COCC(=O)OCc1c[c]c(C#N)cc1 + [H]	114.6

COCC(=O)OCc1ccncc1

bond	radicals formed	bond dissociation enthalpy (kcal/mol)
C-O	[CH3] + [O]CC(=O)OCc1ccncc1	85.3
C-O	C[O] + [CH2]C(=O)OCc1ccncc1	79.3
C-C	[CH2]OC + O=[C]OCc1ccncc1	88.1
C-O	COC[C]=O + [O]Cc1ccncc1	98.6
C-O	COCC([O])=O + [CH2]c1ccncc1	77.6
C-C	[CH2]OC(=O)COC + [c]1ccncc1	101.1
C-H	[CH2]OCC(=O)OCc1ccncc1 + [H]	97.3
C-H	CO[CH]C(=O)OCc1ccncc1 + [H]	87.5
C-H	COCC(=O)O[CH]c1ccncc1 + [H]	86.9
C-H	COCC(=O)OCc1[c]cncc1 + [H]	113.4
C-H	COCC(=O)OCc1c[c]ncc1 + [H]	107.5

COCCC(=O)OCBr

bond	radicals formed	bond dissociation enthalpy (kcal/mol)
C-O	[CH3] + [O]CCC(=O)OCBr	84.7
C-O	C[O] + [CH2]CC(=O)OCBr	86.0
C-C	[CH2]OC + [CH2]C(=O)OCBr	83.3
C-C	[CH2]COC + O=[C]OCBr	95.8
C-O	COCC[C]=O + [O]CBr	97.2
C-O	COCCC([O])=O + [CH2]Br	87.1
C-Br	[CH2]OC(=O)CCOC + [Br]	68.4
C-H	[CH2]OCCC(=O)OCBr + [H]	96.6
C-H	CO[CH]CC(=O)OCBr + [H]	96.0
C-H	COC[CH]C(=O)OCBr + [H]	95.3
C-H	COCCC(=O)O[CH]Br + [H]	99.7

COCCC(=O)OCc1ccc(C(F)(F)F)cc1

bond	radicals formed	bond dissociation enthalpy (kcal/mol)
C-O	[CH3] + [O]CCC(=O)OCc1ccc(C(F)(F)F)cc1	84.5
C-O	C[O] + [CH2]CC(=O)OCc1ccc(C(F)(F)F)cc1	86.0
C-C	[CH2]OC + [CH2]C(=O)OCc1ccc(C(F)(F)F)cc1	83.4
C-C	[CH2]COC + O=[C]OCc1ccc(C(F)(F)F)cc1	94.8
C-O	COCC[C]=O + [O]Cc1ccc(C(F)(F)F)cc1	100.6
C-O	COCCC([O])=O + [CH2]c1ccc(C(F)(F)F)cc1	76.5
C-C	[CH2]OC(=O)CCOC + FC(F)(F)c1cc[c]cc1	102.4
C-C	COCCC(=O)OCc1cc[c]cc1 + F[C](F)F	110.6
C-F	COCCC(=O)OCc1ccc([C](F)F)cc1 + [F]	119.0
C-H	[CH2]OCCC(=O)OCc1ccc(C(F)(F)F)cc1 + [H]	96.8
C-H	CO[CH]CC(=O)OCc1ccc(C(F)(F)F)cc1 + [H]	95.2
C-H	COC[CH]C(=O)OCc1ccc(C(F)(F)F)cc1 + [H]	96.3
C-H	COCCC(=O)O[CH]c1ccc(C(F)(F)F)cc1 + [H]	87.5
C-H	COCCC(=O)OCc1[c]cc(C(F)(F)F)cc1 + [H]	113.5
C-H	COCCC(=O)OCc1c[c]c(C(F)(F)F)cc1 + [H]	114.2

COCCOC(=O)CN(C)C

bond	radicals formed	bond dissociation enthalpy (kcal/mol)
C-O	[CH3] + CN(C)CC(=O)OCC[O]	84.1
C-O	C[O] + [CH2]COC(=O)CN(C)C	85.7
C-C	[CH2]OC + [CH2]OC(=O)CN(C)C	85.7
C-O	COCC[O] + CN(C)C[C]=O	97.4
C-C	COCCO[C]=O + [CH2]N(C)C	83.3
C-N	[CH2]C(=O)OCCOC + C[N]C	74.6
C-N	C[N]CC(=O)OCCOC + [CH3]	80.2
C-H	[CH2]OCCOC(=O)CN(C)C + [H]	96.4
C-H	CO[CH]COC(=O)CN(C)C + [H]	93.7
C-H	COC[CH]OC(=O)CN(C)C + [H]	98.5
C-H	COCCOC(=O)[CH]N(C)C + [H]	81.5
C-H	[CH2]N(C)CC(=O)OCCOC + [H]	93.4

COCOC(=O)CC#N

bond	radicals formed	bond dissociation enthalpy (kcal/mol)
C-O	[CH3] + N#CCC(=O)OC[O]	83.7
C-O	C[O] + [CH2]OC(=O)CC#N	90.1
C-O	[CH2]OC + N#CCC([O])=O	92.4
C-O	COC[O] + N#CC[C]=O	98.0
C-C	COCO[C]=O + [CH2]C#N	82.0
C-C	[CH2]C(=O)OCOC + [C]#N	113.7
C-H	[CH2]OCOC(=O)CC#N + [H]	99.4
C-H	CO[CH]OC(=O)CC#N + [H]	98.5
C-H	COCOC(=O)[CH]C#N + [H]	91.1